## Effects of one substituent (calculated, gas phase, 298.15 K, from a machine-learned potential, ±2 kJ/mol)

### Bond dissociation enthalpy

substituent	molecule	product	bond dissociation enthalpy (kJ/mol)
trifluoromethyl	O=CCNS(=O)(=O)CC(F)(F)F	[CH2]C=O + [NH]S(=O)(=O)CC(F)(F)F	349
acetoxy	CC(=O)OCS(=O)(=O)NCC=O	CC(=O)OCS([NH])(=O)=O + [CH2]C=O	358
acetamido	CC(=O)NCS(=O)(=O)NCC=O	CC(=O)NCS([NH])(=O)=O + [CH2]C=O	357
cyano	N#CCS(=O)(=O)NCC=O	N#CCS([NH])(=O)=O + [CH2]C=O	354
chloro	O=CCNS(=O)(=O)CCl	[CH2]C=O + [NH]S(=O)(=O)CCl	350
dimethylamino	CN(C)CS(=O)(=O)NCC=O	CN(C)CS([NH])(=O)=O + [CH2]C=O	350
amino	NCS(=O)(=O)NCC=O	[NH]S(=O)(=O)CN + [CH2]C=O	338
nitro	O=CCNS(=O)(=O)C[N+](=O)[O-]	[CH2]C=O + [NH]S(=O)(=O)C[N+](=O)[O-]	359

substituent	molecule	product	bond dissociation enthalpy (kJ/mol)
cyclopropyl	O=C1CC(S)CCN1C1CC1	O=C1C[C](S)CCN1C1CC1 + [H]	387
phenyl	O=C1CC(S)CCN1c1ccccc1	O=C1C[C](S)CCN1c1ccccc1 + [H]	388
amino	NN1CCC(S)CC1=O	NN1CC[C](S)CC1=O + [H]	389
methoxy	CON1CCC(S)CC1=O	CON1CC[C](S)CC1=O + [H]	389
cyano	N#CN1CCC(S)CC1=O	N#CN1CC[C](S)CC1=O + [H]	389
acetoxy	CC(=O)ON1CCC(S)CC1=O	CC(=O)ON1CC[C](S)CC1=O + [H]	395
ethyl	CCN1CCC(S)CC1=O	CCN1CC[C](S)CC1=O + [H]	389
dimethylamino	CN(C)N1CCC(S)CC1=O	CN(C)N1CC[C](S)CC1=O + [H]	389

### Hydration of the carbonyl group with O

substituent	molecule	product	reaction enthalpy (kJ/mol)
methoxy	COCC(=O)CP(C)(C)=O	COCC(O)(O)CP(C)(C)=O	-43
benzyl	CP(C)(=O)CC(=O)CCc1ccccc1	CP(C)(=O)CC(O)(O)CCc1ccccc1	-30
H	CC(=O)CP(C)(C)=O	CC(O)(O)CP(C)(C)=O	-37
aminomethyl	CP(C)(=O)CC(=O)CCN	CP(C)(=O)CC(O)(O)CCN	-30
acetamido	CC(=O)NCC(=O)CP(C)(C)=O	CC(=O)NCC(O)(O)CP(C)(C)=O	-38
nitro	CP(C)(=O)CC(=O)C[N+](=O)[O-]	CP(C)(=O)CC(O)(O)C[N+](=O)[O-]	-52
trifluoromethyl	CP(C)(=O)CC(=O)CC(F)(F)F	CP(C)(=O)CC(O)(O)CC(F)(F)F	-39
hydroxymethyl	CP(C)(=O)CC(=O)CCO	CP(C)(=O)CC(O)(O)CCO	-27